Relaxed molecules: calculated positions (bohr); atoms in the order of the SMILES, hydrogens last

# N#Cc1ccc([C@H]2C=CCOO2)cc1

atom x y z
N1 4.112 9.495 2.986
C2 3.370 7.481 2.551
C3 2.442 4.992 2.012
C4 1.426 4.457 -0.366
C5 0.501 2.060 -0.867
C6 0.594 0.181 0.978
C7 -0.427 -2.417 0.412
C8 -3.134 -2.342 -0.450
C9 -3.842 -3.620 -2.496
C10 -1.998 -5.311 -3.815
O11 0.108 -5.816 -2.245
O12 1.143 -3.365 -1.565
C13 1.633 0.723 3.332
C14 2.549 3.123 3.865
H15 1.359 5.921 -1.787
H16 -0.300 1.631 -2.698
H17 -0.216 -3.618 2.082
H18 -4.441 -1.185 0.613
H19 -5.752 -3.509 -3.218
H20 -1.379 -4.522 -5.621
H21 -2.818 -7.173 -4.153
H22 1.727 -0.739 4.758
H23 3.346 3.553 5.694

Bonds of each atom but hydrogen, with their lengths:
N1: C2 2.190
C2: N1 2.190, C3 2.711
C3: C2 2.711, C4 2.641, C14 2.634
C4: C3 2.641, C5 2.618, H15 2.041
C5: C4 2.618, C6 2.635, H16 2.044
C6: C5 2.635, C7 2.848, C13 2.630
C7: C6 2.848, C8 2.842, O12 2.697, H17 2.068
C8: C7 2.842, C9 2.514, H18 2.044
C9: C8 2.514, C10 2.828, H19 2.045
C10: C9 2.828, O11 2.675, H20 2.066, H21 2.062
O11: C10 2.675, O12 2.746
O12: C7 2.697, O11 2.746
C13: C6 2.630, C14 2.624, H22 2.044
C14: C3 2.634, C13 2.624, H23 2.041

Double bond: C8=C9
Triple bond: N1#C2
Aromatic bonds: C3:C4, C3:C14, C4:C5, C5:C6, C6:C13, C13:C14

# C=C[C@H]([SiH3])O/C=C\[C@@H]1CO1

atom x y z
C1 1.377 2.348 4.322
C2 0.957 -0.101 4.732
C3 0.525 -2.021 2.701
Si4 3.373 -4.165 2.330
O5 0.127 -0.908 0.274
C6 -2.216 0.113 -0.063
C7 -2.945 1.061 -2.280
C8 -1.354 1.089 -4.556
C9 -1.612 3.086 -6.457
O10 -2.651 0.642 -6.905
H11 1.713 3.623 5.878
H12 1.384 3.119 2.431
H13 0.962 -0.839 6.644
H14 -1.114 -3.192 3.199
H15 2.783 -6.219 0.544
H16 5.506 -2.639 1.402
H17 3.983 -5.238 4.831
H18 -3.426 0.120 1.587
H19 -4.828 1.839 -2.423
H20 0.449 0.135 -4.412
H21 -2.991 4.568 -6.149
H22 -0.007 3.579 -7.626

Bonds of each atom but hydrogen, with their lengths:
C1: C2 2.518, H11 2.040, H12 2.042
C2: C1 2.518, C3 2.828, H13 2.049
C3: C2 2.828, Si4 3.584, O5 2.700, H14 2.075
Si4: C3 3.584, H15 2.785, H16 2.782, H17 2.789
O5: C3 2.700, C6 2.578
C6: O5 2.578, C7 2.519, H18 2.046
C7: C6 2.519, C8 2.777, H19 2.042
C8: C7 2.777, C9 2.769, O10 2.720, H20 2.045
C9: C8 2.769, O10 2.693, H21 2.048, H22 2.046
O10: C8 2.720, C9 2.693

Double bonds: C1=C2, C6=C7

C3 [C@H]: H14, Si4, O5 anticlockwise seen from C2
C6=C7 Z: O5 and C8 on the same side